Computed positions (Å), relaxed molecules. Atoms in the order of the SMILES, hydrogens last

## NC(=O)[C@H]1COC(=O)[C@@H]1[C@@H]1CO1

atom x y z
N1 2.21 -0.21 -1.20
C2 1.57 -1.14 -0.46
O3 2.10 -2.15 -0.03
C4 0.10 -0.83 -0.19
C5 -0.62 -2.01 0.46
O6 -1.65 -1.43 1.29
C7 -1.39 -0.14 1.55
O8 -2.08 0.54 2.25
C9 -0.12 0.29 0.82
C10 -0.31 1.69 0.29
C11 -1.07 1.98 -0.92
O12 0.36 2.02 -0.93
H13 1.76 0.67 -1.41
H14 3.20 -0.32 -1.33
H15 -0.38 -0.58 -1.14
H16 -1.11 -2.67 -0.25
H17 0.06 -2.57 1.09
H18 0.69 0.29 1.55
H19 -0.25 2.47 1.04
H20 -1.51 1.17 -1.49
H21 -1.55 2.94 -1.02

Bonds of each atom but hydrogen, with their lengths:
N1: C2 1.35, H13 1.01, H14 1.00
C2: N1 1.35, O3 1.22, C4 1.53
O3: C2 1.22
C4: C2 1.53, C5 1.53, C9 1.52, H15 1.09
C5: C4 1.53, O6 1.44, H16 1.09, H17 1.08
O6: C5 1.44, C7 1.34
C7: O6 1.34, O8 1.20, C9 1.53
O8: C7 1.20
C9: C4 1.52, C7 1.53, C10 1.51, H18 1.09
C10: C9 1.51, C11 1.46, O12 1.43, H19 1.08
C11: C10 1.46, O12 1.43, H20 1.08, H21 1.08
O12: C10 1.43, C11 1.43

Double bonds: C2=O3, C7=O8

Angles: N1–C2–O3 124°, N1–C2–C4 114°, O3–C2–C4 122°, C2–C4–C5 112°, C2–C4–C9 114°, C5–C4–C9 103°, C4–C5–O6 106°, C5–O6–C7 111°, O6–C7–O8 123°, O6–C7–C9 110°, O8–C7–C9 127°, C4–C9–C7 103°, C4–C9–C10 118°, C7–C9–C10 109°, C9–C10–C11 123°, C9–C10–O12 117°, C11–C10–O12 59°, C10–C11–O12 59°, C10–O12–C11 61°

## O=CCC(CCl)CC=O

atom x y z
O1 -2.30 1.51 -0.09
C2 -1.50 1.49 -0.99
C3 -0.11 0.94 -0.88
C4 0.23 0.35 0.48
C5 1.72 0.08 0.61
Cl6 2.67 1.60 0.61
C7 -0.57 -0.91 0.80
C8 -0.38 -2.09 -0.10
O9 0.38 -2.13 -1.05
H10 -1.76 1.91 -1.97
H11 0.03 0.21 -1.68
H12 0.57 1.77 -1.11
H13 -0.03 1.09 1.24
H14 2.09 -0.53 -0.21
H15 1.95 -0.41 1.55
H16 -0.35 -1.25 1.82
H17 -1.64 -0.67 0.81
H18 -0.99 -2.97 0.16

Bonds of each atom but hydrogen, with their lengths:
O1: C2 1.20
C2: O1 1.20, C3 1.50, H10 1.10
C3: C2 1.50, C4 1.52, H11 1.09, H12 1.10
C4: C3 1.52, C5 1.52, C7 1.53, H13 1.09
C5: C4 1.52, Cl6 1.79, H14 1.09, H15 1.08
Cl6: C5 1.79
C7: C4 1.53, C8 1.50, H16 1.10, H17 1.10
C8: C7 1.50, O9 1.22, H18 1.10
O9: C8 1.22

Double bonds: O1=C2, C8=O9

Angles: O1–C2–C3 125°, C2–C3–C4 115°, C3–C4–C5 111°, C3–C4–C7 113°, C5–C4–C7 110°, C4–C5–Cl6 112°, C4–C7–C8 117°, C7–C8–O9 125°